Tautomers (computed, gas phase, 298.15 K, ±0.3 to 0.8 kcal/mol)

tautomer A: tautomer B | ΔH (A to B) (kcal/mol) | ΔG (A to B) (kcal/mol)
- O=C(C(O)=CCO)c1ccc(C(F)(F)F)cc1: O=C(CCO)C(=O)c1ccc(C(F)(F)F)cc1 | -4.1 | -4.4
- NC(C=[N+]([O-])O)C(F)F: NC(C[N+](=O)[O-])C(F)F | -12.2 | -12.1
- O=S(=O)(NCC1CCON1)C1=CNC2=NCCC12: O=S(=O)(NCC1CCON1)c1c[nH]c2c1CCN2 | -1.0 | -1.2
- O=S(=O)(NCC1CCON1)C1=CN=C2NCCC12: O=S(=O)(NCC1CCON1)c1c[nH]c2c1CCN2 | -4.1 | -3.8
- COC(O)=C(Br)CO: COC(=O)C(Br)CO | -26.2 | -25.5
- C=C(O)NC(C)Cl: CC(=O)NC(C)Cl | -24.6 | -25.7
- CC(O)=NC(C)Cl: CC(=O)NC(C)Cl | -11.9 | -12.8